## Conformers of CC(=O)NCC(=O)c1ccc(N)cc1, calculated (gas phase, atoms numbered as in the SMILES, hydrogens last, from a machine-learned potential, ±0.4 kJ/mol)

conformer,shape,relative energy (kJ/mol)
1,C1-C2-N4-C5 180°; C2-N4-C5-C6 -179°; N4-C5-C6-O7 0°; C5-C6-C8-C9 -180°; C10-C11-N12-H23 23°,0.0
2,C1-C2-N4-C5 178°; C2-N4-C5-C6 -178°; N4-C5-C6-O7 0°; C5-C6-C8-C9 -1°; C10-C11-N12-H23 23°,0.2
3,C1-C2-N4-C5 178°; C2-N4-C5-C6 -117°; N4-C5-C6-O7 -103°; C5-C6-C8-C9 -175°; C10-C11-N12-H23 159°,9.4
4,C1-C2-N4-C5 -1°; C2-N4-C5-C6 -179°; N4-C5-C6-O7 0°; C5-C6-C8-C9 1°; C10-C11-N12-H23 160°,17.9